Conformers (computed, isolated molecules, atoms numbered as in the SMILES, hydrogens last, from a machine-learned potential, ±0.4 kJ/mol)

CN(C)N1CCC(Cl)CC1

conformer	shape	relative energy (kJ/mol)
1	C1-N2-N4-C5 -82°; N2 on N4 equatorial; Cl8 on C7 axial	0.00
2	C1-N2-N4-C5 -43°; N2 on N4 equatorial; Cl8 on C7 equatorial	0.08
3	C1-N2-N4-C5 162°; N2 on N4 equatorial; Cl8 on C7 equatorial	16.41
4	C1-N2-N4-C5 159°; N2 on N4 equatorial; Cl8 on C7 axial	17.58

CN(C)N1CCC(O)CC1

conformer	shape	relative energy (kJ/mol)
1	C1-N2-N4-C5 -151°; C6-C7-O8-H22 61°; N2 on N4 equatorial; O8 on C7 equatorial	0.00
2	C1-N2-N4-C5 -82°; C6-C7-O8-H22 -177°; N2 on N4 equatorial; O8 on C7 axial	0.11
3	C1-N2-N4-C5 43°; C6-C7-O8-H22 176°; N2 on N4 equatorial; O8 on C7 equatorial	0.14
4	C1-N2-N4-C5 83°; C6-C7-O8-H22 -56°; N2 on N4 equatorial; O8 on C7 axial	3.21
5	C1-N2-N4-C5 -82°; C6-C7-O8-H22 -58°; N2 on N4 equatorial; O8 on C7 equatorial	16.40